Distorted molecules: calculated positions (Å) and forces (eV/Å, ±0.009); atoms in the order of the SMILES, hydrogens last

# C/C(=C\Br)P(C)C

Energy above the relaxed shape: 0.450 eV

17
positions, forces
C -0.571 0.699 1.431 -0.197 1.332 -0.753
C 0.537 0.837 0.383 -1.482 -1.496 0.738
C 1.588 1.612 0.486 1.456 0.769 -0.987
Br 1.849 2.813 1.884 0.239 0.422 0.432
P 0.603 -0.270 -1.060 -0.545 0.481 -0.572
C 0.498 -1.897 -0.288 1.572 -2.460 0.123
C -1.166 -0.150 -1.653 -1.166 -0.224 2.483
H -1.493 1.183 1.035 0.601 -0.003 0.292
H -0.297 1.200 2.379 -0.192 -0.479 -0.499
H -0.891 -0.321 1.571 0.334 -0.427 0.257
H 2.372 1.655 -0.304 -0.675 -0.005 0.815
H 0.416 -2.650 -1.140 -0.098 0.886 0.980
H -0.327 -2.084 0.412 0.158 0.201 -0.239
H 1.491 -2.221 0.232 -1.650 0.858 -0.805
H -1.443 0.896 -1.869 0.248 -0.528 -0.257
H -1.317 -0.824 -2.482 -0.048 0.066 -0.403
H -1.909 -0.499 -0.798 1.446 0.606 -1.610

# O=C(CC1CC1)C[C@H](O)CO

Energy above the relaxed shape: 3.555 eV

25
positions, forces
O 0.046 -0.220 1.664 -0.186 1.102 -7.283
C 0.123 -0.059 0.295 3.462 -0.889 6.603
C 1.406 0.647 -0.269 -3.161 1.468 -0.887
C 2.080 1.538 0.706 -2.065 -0.270 -4.612
C 1.760 2.911 0.913 -6.766 3.308 2.329
C 2.914 2.605 0.178 2.512 0.519 -0.422
C -0.716 -0.732 -0.697 -0.334 -3.934 5.034
C -1.943 -1.373 -0.009 1.876 -1.443 1.569
O -1.403 -2.372 0.994 -2.734 -1.115 -4.012
C -2.701 -2.198 -1.047 -4.458 0.563 3.718
O -2.060 -3.289 -1.600 0.916 0.150 0.870
H 2.111 -0.026 -0.780 -0.555 -0.065 0.148
H 0.892 1.334 -1.037 1.094 -0.916 0.395
H 2.485 1.002 1.378 2.611 -3.221 5.323
H 0.734 3.360 0.463 2.644 -1.184 0.588
H 1.763 3.214 1.972 0.544 0.158 -0.721
H 2.899 2.756 -0.852 0.320 0.360 -1.433
H 3.789 2.795 0.743 1.088 0.113 -0.251
H -0.199 -1.529 -1.212 0.541 -0.135 0.020
H -1.051 -0.120 -1.358 -1.856 4.188 -4.372
H -2.541 -0.620 0.592 0.353 -0.880 -1.163
H -0.990 -1.917 1.662 1.538 2.013 2.222
H -3.722 -2.531 -0.447 2.311 0.210 -1.114
H -3.199 -1.451 -1.651 0.628 -0.271 -1.508
H -1.648 -3.693 -0.796 -0.327 0.169 -1.039

# FC(F)CCCc1ccc(Cl)cc1

Energy above the relaxed shape: 0.587 eV

24
positions, forces
F -2.761 0.593 3.145 0.530 -0.011 -0.410
C -1.990 -0.403 2.625 0.850 -0.681 -0.478
F -2.819 -1.192 1.885 -0.176 -0.025 0.040
C -0.826 0.068 1.719 -5.179 7.540 3.492
C -1.431 0.984 0.593 0.784 -1.043 -0.059
C -0.304 1.581 -0.252 -0.045 0.083 -0.085
C 0.575 0.534 -0.881 0.017 0.011 0.001
C 0.081 -0.283 -1.900 0.011 -0.002 -0.008
C 0.864 -1.276 -2.473 0.011 -0.009 0.013
C 2.164 -1.458 -2.016 -0.019 -0.014 -0.017
Cl 3.149 -2.698 -2.720 -0.005 0.011 0.003
C 2.683 -0.662 -1.007 0.029 -0.023 -0.002
C 1.883 0.328 -0.447 -0.040 0.018 -0.012
H -1.622 -1.002 3.456 -0.132 0.008 0.104
H -0.266 0.784 2.403 -0.097 -1.086 -0.820
H -0.290 -0.664 1.406 3.365 -4.670 -2.001
H -2.064 1.789 0.967 0.144 -0.216 0.347
H -2.059 0.348 -0.034 -0.037 0.079 -0.092
H 0.309 2.237 0.371 -0.016 -0.015 -0.009
H -0.741 2.205 -1.034 0.018 0.023 -0.020
H -0.931 -0.141 -2.256 -0.007 0.003 -0.003
H 0.479 -1.904 -3.262 0.005 0.008 0.006
H 3.697 -0.817 -0.667 -0.011 0.005 -0.002
H 2.288 0.952 0.338 -0.001 0.004 0.007

# CN(COC(F)(F)F)[N+](=O)[O-]

Energy above the relaxed shape: 0.202 eV

16
positions, forces
C 1.667 0.633 -0.978 -2.221 -0.589 -0.011
N 0.185 0.321 -1.110 2.540 0.534 -1.155
C -0.602 0.518 0.025 -0.969 -1.772 -0.353
O -0.159 -0.450 1.012 -0.208 0.083 0.782
C -0.874 -0.456 2.147 -0.057 -0.262 0.960
F -2.176 -0.748 1.946 0.732 0.049 0.077
F -0.356 -1.363 3.003 -0.502 0.778 -1.028
F -0.856 0.742 2.782 0.038 -0.515 -0.436
N -0.073 -0.819 -1.908 -0.598 0.501 0.399
O -1.212 -1.229 -1.820 -0.065 -0.504 -0.237
O 0.804 -1.224 -2.651 -0.172 0.369 0.535
H 1.707 1.516 -0.375 0.142 0.456 0.280
H 2.126 -0.196 -0.477 0.559 -0.282 0.108
H 2.049 0.813 -1.957 0.378 0.009 -0.450
H -1.646 0.307 -0.211 0.160 0.166 0.078
H -0.465 1.504 0.377 0.239 0.978 0.448

# COC(CCl)(CCCO)OC

Energy above the relaxed shape: 1.018 eV

26
positions, forces
C -1.422 0.429 1.873 0.020 0.017 0.005
O -0.837 -0.699 1.245 0.040 0.021 0.029
C 0.367 -0.438 0.546 -0.334 -0.013 -0.231
C 0.697 -1.826 0.002 -2.623 -1.190 -2.612
Cl 2.228 -1.850 -0.900 -0.207 -0.010 0.062
C 0.214 0.618 -0.538 0.013 0.009 0.019
C -0.851 0.299 -1.574 -0.019 0.036 -0.071
C -1.081 1.458 -2.529 -0.015 -0.001 0.003
O 0.094 1.839 -3.227 0.022 -0.042 -0.036
O 1.356 0.068 1.401 0.009 -0.088 -0.046
C 1.755 -0.789 2.458 0.015 -0.012 0.043
H -1.891 1.095 1.146 -0.003 -0.007 0.005
H -0.681 0.990 2.445 -0.017 -0.003 -0.002
H -2.184 0.043 2.543 0.003 0.003 -0.001
H 0.780 -2.535 0.819 -0.195 -0.141 -0.175
H -0.327 -2.253 -0.868 3.283 1.346 2.957
H 1.183 0.748 -1.014 0.005 -0.002 -0.008
H -0.011 1.565 -0.044 0.003 -0.015 -0.006
H -0.561 -0.580 -2.158 -0.001 0.040 0.013
H -1.798 0.054 -1.088 0.007 -0.010 0.008
H -1.883 1.211 -3.231 0.013 0.002 0.018
H -1.386 2.344 -1.974 -0.008 0.017 0.001
H 0.391 1.088 -3.746 -0.014 0.038 0.026
H 2.400 -1.591 2.094 0.002 0.000 0.002
H 0.892 -1.213 2.972 0.001 0.003 -0.007
H 2.320 -0.172 3.150 -0.002 0.002 0.002

# Br[C@@H]1C=C[C@@H](Oc2ccccc2)C=C1

Energy above the relaxed shape: 9.195 eV

25
positions, forces
Br -4.985 -0.753 0.789 -0.037 0.152 0.364
C -3.269 -0.708 1.687 0.971 2.485 4.197
C -2.778 0.881 2.075 1.127 -3.947 -3.813
C -1.694 1.288 1.402 0.776 -0.572 -2.676
C -0.832 0.408 0.263 -8.199 -1.015 1.199
O 0.371 0.592 0.635 8.615 0.061 1.165
C 1.550 0.418 -0.304 -13.019 -2.388 -4.728
C 1.206 -0.009 -1.595 0.840 1.334 -2.020
C 2.380 -0.081 -2.731 -6.616 0.875 6.634
C 3.501 -0.013 -2.140 5.262 1.307 4.224
C 3.687 0.411 -0.571 10.822 -2.339 -15.246
C 2.745 0.392 0.108 -5.444 3.105 15.422
C -1.413 -1.067 0.217 5.638 2.943 -0.915
C -2.341 -1.581 0.963 2.081 10.807 2.036
H -3.311 -1.032 2.792 -0.892 -0.273 -1.773
H -3.433 1.339 2.739 -0.677 1.022 1.013
H -1.219 2.252 1.253 -0.433 0.403 1.247
H -1.015 0.756 -0.736 -0.492 0.889 -0.593
H 0.147 -0.207 -1.988 1.775 0.489 0.904
H 1.930 -0.638 -3.403 -0.796 -2.032 -4.438
H 4.373 -0.321 -2.665 1.009 0.170 -0.128
H 4.658 0.551 -0.353 2.983 0.399 1.086
H 2.848 0.766 1.184 -0.035 -0.897 -1.059
H -0.575 -1.516 -0.359 -1.430 -1.209 0.172
H -2.610 -2.390 0.723 -3.827 -11.769 -2.275